Computed electron affinities of radicals (gas phase, 298.15 K, machine-learned potential, ±2 kJ/mol)

| radical | anion | electron affinity (kJ/mol) |
| --- | --- | --- |
| CC(=O)[CH]N1CC1c1ccc(Cl)cc1 | CC(=O)[CH-]N1CC1c1ccc(Cl)cc1 | 174.7 |
| COC(=O)c1cc([NH])[nH]n1 | COC(=O)c1cc([NH-])[nH]n1 | 190.2 |
| [CH2]C(=O)CN1CC1c1ccc(Cl)cc1 | [CH2-]C(=O)CN1CC1c1ccc(Cl)cc1 | 210.9 |
| O=C1OCC(Oc2ccccc2)[C]1F | O=C1OCC(Oc2ccccc2)[C-]1F | 230.8 |
| COC(=O)C1=N[N]C(N)=C1 | COC(=O)c1cc(N)[n-]n1 | 263.2 |
| [O]C(=O)c1ncc(C(F)(F)F)cn1 | O=C([O-])c1ncc(C(F)(F)F)cn1 | 385.1 |